Enthalpies of isomers of C8H13F3O, computed (gas phase, 298.15 K, ±0.01 eV):

| isomer | enthalpy above the lowest of these (eV) |
| --- | --- |
| CC[C@@H]1CCC[C@H](C(F)(F)F)O1 | 0.000 |
| CC[C@@H]1CCC[C@@H](C(F)(F)F)O1 | 0.100 |